Geometry and vibrations, calculated (gas phase, Å, at the energy minimum):

CCOC[C@@H]1[C@@H](B(O)O)CCN[C@H]1OC[C@@]1(CF)O[C@@]1(Cl)C(=O)O, C13H22BClFNO7:

Frequencies (harmonic, cm-1): 22, 36, 43, 47, 59, 70, 80, 84, 95, 105, 123, 136, 149, 168, 177, 192, 215, 234, 235, 254, 263, 277, 298, 316, 338, 347, 355, 404, 419, 431, 454, 475, 481, 500, 512, 521, 591, 596, 597, 652, 674, 699, 729, 759, 768, 782, 793, 809, 837, 866, 894, 904, 913, 933, 939, 944, 968, 993, 1001, 1006, 1032, 1046, 1053, 1078, 1079, 1099, 1103, 1119, 1121, 1134, 1146, 1152, 1165, 1171, 1209, 1215, 1234, 1252, 1261, 1280, 1287, 1297, 1311, 1322, 1331, 1340, 1355, 1369, 1379, 1394, 1395, 1399, 1408, 1414, 1418, 1422, 1428, 1439, 1443, 1469, 1480, 1496, 1499, 1503, 1508, 1515, 1519, 1519, 1530, 1836, 2987, 3012, 3020, 3038, 3043, 3048, 3055, 3062, 3072, 3074, 3090, 3092, 3098, 3113, 3124, 3130, 3138, 3154, 3195, 3502, 3683, 3846
Zero-point energy: 981.6 kJ/mol
Entropy at 298.15 K (vibrations below 60 cm^-1 counted as 60): 695.7 J/(mol K)
Rotational constants (GHz): 0.355, 0.132, 0.107

46
CCOC[C@@H]1[C@@H](B(O)O)CCN[C@H]1OC[C@@]1(CF)O[C@@]1(Cl)C(=O)O
H -0.0370 -0.4372 -0.5795
O -0.5265 -2.7866 -0.3966
H 3.8165 0.6191 0.9269
C 0.5289 1.3719 0.4463
C -1.3727 -1.5365 1.6356
C -2.2429 1.2172 -2.7896
C -1.1146 2.2267 -2.7371
C -1.6427 -2.4526 0.4639
H 0.9365 -2.7194 1.3130
C -0.1378 -4.3455 1.5013
H 0.3447 1.7447 1.4583
C 2.8338 0.9266 1.2874
H -0.6279 2.2973 -3.7082
H 1.4104 3.0350 -1.8731
H -2.7662 1.1474 -1.8372
C 0.1822 -0.1208 0.4431
O -0.3820 -5.3681 2.0727
C -0.4235 2.1239 -0.4646
H -1.4456 1.8062 -0.2490
N 1.2627 -0.9719 0.9292
C -1.0587 -3.8104 0.4011
Cl -1.8931 -5.0930 -0.4324
O -0.9886 -0.2318 1.2450
H -1.4886 3.2210 -2.4739
H 3.5294 4.5483 0.1969
H 1.4408 0.0515 2.7124
H -1.8545 0.2337 -3.0502
O 2.0444 3.6011 -1.4103
H -2.9699 1.5124 -3.5454
C -2.8761 -2.1199 -0.3308
H -2.7827 -1.1069 -0.7237
O 0.9316 -3.6054 1.7621
B 2.4725 3.0001 -0.2663
H -2.3107 -1.4155 2.1744
C 2.1029 -0.2714 1.9091
H 3.0078 1.6844 2.0518
O -0.0896 1.8469 -1.8220
H 2.8015 -0.9849 2.3427
H -3.0221 -2.8282 -1.1405
H 1.8273 -1.2291 0.1271
F -3.9774 -2.1572 0.5042
O 3.3242 3.6798 0.5516
H 2.2067 0.9281 -0.7763
C 2.0266 1.5293 0.1248
H -0.6427 -1.9635 2.3182
H -0.3574 3.2030 -0.2924

CCOC[C@@H]1[C@@H](B(O)O)CCN[C@H]1OC[C@]1(CF)O[C@]1(Cl)C(=O)O, C13H22BClFNO7:

Frequencies (harmonic, cm-1): 22, 31, 37, 45, 64, 69, 73, 82, 93, 95, 114, 123, 133, 148, 167, 182, 216, 225, 235, 262, 265, 269, 288, 306, 327, 334, 346, 362, 408, 440, 462, 478, 488, 495, 504, 519, 531, 544, 561, 572, 585, 610, 682, 695, 723, 782, 792, 825, 839, 855, 869, 878, 914, 920, 957, 975, 984, 1009, 1013, 1022, 1030, 1036, 1044, 1057, 1074, 1081, 1103, 1114, 1125, 1139, 1146, 1152, 1170, 1182, 1185, 1197, 1235, 1245, 1254, 1271, 1290, 1293, 1306, 1309, 1316, 1333, 1350, 1364, 1378, 1383, 1385, 1400, 1403, 1408, 1428, 1438, 1444, 1450, 1462, 1475, 1485, 1489, 1498, 1498, 1504, 1511, 1513, 1516, 1533, 1808, 2945, 2971, 3000, 3005, 3016, 3019, 3028, 3035, 3049, 3061, 3063, 3067, 3095, 3095, 3102, 3130, 3135, 3148, 3404, 3491, 3889, 3899
Zero-point energy: 976.7 kJ/mol
Entropy at 298.15 K (vibrations below 60 cm^-1 counted as 60): 706.4 J/(mol K)
Rotational constants (GHz): 0.336, 0.146, 0.116

46
CCOC[C@@H]1[C@@H](B(O)O)CCN[C@H]1OC[C@]1(CF)O[C@]1(Cl)C(=O)O
H 2.5372 -0.3143 0.8519
H 0.6833 -2.2989 1.8542
H -1.2590 -0.6513 -2.2711
H -0.4961 3.0080 -0.9363
H 0.8160 -3.7278 -0.4863
C -1.3088 2.2829 -1.0245
H 1.4876 1.1009 0.6916
O 0.8768 -0.2456 2.0409
C 0.4527 -1.6608 3.8969
O 1.7144 -3.7529 -0.1574
H -3.8771 3.3526 -1.7070
Cl -3.7422 2.7286 2.3054
H 1.8849 -2.4072 -3.2289
C 1.1440 -1.9174 -2.5927
O 0.0019 2.9174 1.6482
H -0.6184 -1.4787 3.8224
H 2.5991 -0.7308 -1.5743
C 1.8003 -1.4315 -1.2921
C -1.0518 2.3820 1.8688
H 0.6038 -2.6573 4.3077
H 0.8823 -0.9336 4.5833
C 0.1125 0.4324 -1.2806
H 0.8699 1.1826 -1.5596
H -4.6290 2.9104 -0.1513
C -2.4815 2.7768 -0.2086
C 1.4945 0.0160 0.7901
H 4.2278 -1.9014 -0.3302
C -2.3489 2.8714 1.2561
C 0.4812 -0.7679 -3.3389
O 3.7340 -2.6780 -0.0701
C 1.1028 -1.5585 2.5397
O -2.2780 4.0274 0.4839
H -0.0287 -1.1219 -4.2341
C 0.7979 -0.6334 -0.4236
H -0.3817 0.7931 2.5923
N -0.4785 -0.0490 -2.5131
H 0.0089 -1.3001 -0.0566
O -1.2380 1.2779 2.5704
H 0.3775 -2.6682 -2.3681
F -4.0118 1.3848 -1.3187
O -0.8940 1.0279 -0.5035
H 1.2446 -0.0548 -3.6625
H 2.1812 -1.7346 2.5995
C -3.8342 2.6753 -0.8532
H -1.5977 2.1735 -2.0706
B 2.4382 -2.6462 -0.4893

CCOC[C@@H]1[C@@H]2O[C@@H](OC)S[C@@H](Br)[C@H]12, C9H15BrO3S:

Frequencies (harmonic, cm-1): 26, 43, 72, 74, 107, 124, 132, 168, 171, 187, 229, 242, 254, 270, 329, 393, 403, 433, 468, 513, 534, 623, 659, 680, 719, 793, 813, 825, 850, 900, 919, 978, 1025, 1040, 1058, 1087, 1096, 1137, 1143, 1150, 1154, 1163, 1183, 1188, 1191, 1206, 1231, 1267, 1285, 1288, 1308, 1340, 1355, 1364, 1387, 1399, 1419, 1449, 1471, 1481, 1493, 1498, 1508, 1514, 1520, 1536, 2983, 2998, 3016, 3016, 3042, 3049, 3066, 3096, 3128, 3134, 3147, 3159, 3170, 3178, 3190
Zero-point energy: 623.5 kJ/mol
Entropy at 298.15 K (vibrations below 60 cm^-1 counted as 60): 526.9 J/(mol K)
Rotational constants (GHz): 0.623, 0.342, 0.276

29
CCOC[C@@H]1[C@@H]2O[C@@H](OC)S[C@@H](Br)[C@H]12
C -0.5722 0.8524 0.9979
H 0.1176 4.1077 0.0718
H 0.6142 4.4213 -1.6123
H 0.7654 -1.0985 -1.0006
C -1.3550 -1.0524 -0.6793
C -0.2178 4.1321 -0.9647
H -2.3999 0.4444 -1.9758
C -0.0285 -1.7459 -0.6222
C -1.4986 0.2564 -1.4114
O -0.7440 2.8753 -1.3578
H 1.0664 2.1646 -2.0330
H 1.5452 -3.6193 0.2253
H 1.7132 -2.1558 2.9089
C 1.5099 -2.7161 0.8462
H 2.2832 -2.0309 0.4793
H -2.6037 0.3461 0.4622
H -2.2129 -1.7090 -0.7173
H 0.9624 -3.7343 2.6535
Br -1.4527 2.3071 2.0187
H -1.0263 4.8472 -1.0717
C -1.5990 0.2357 0.0825
S 0.9282 1.4215 0.2039
H -0.0570 -2.6463 -1.2466
C 0.2053 1.8703 -1.4269
O 0.2412 -2.1031 0.7224
H 2.7048 -3.5366 2.4266
O -0.3576 0.7696 -2.0463
C 1.7359 -3.0566 2.2983
H -0.2677 0.1531 1.7684